Calculated bond dissociation enthalpies (isolated molecules, 298.15 K, from a machine-learned potential, ±0.5 kcal/mol):

**CC(=O)NCC(=O)NCC#N**

bond,radicals formed,bond dissociation enthalpy (kcal/mol)
C-H,CC(=O)NCC(=O)N[CH]C#N + [H],85.0
C-C,[CH2]NC(C)=O + N#CCN[C]=O,85.9
C-H,CC(=O)N[CH]C(=O)NCC#N + [H],86.5
C-N,CC(=O)NCC([NH])=O + [CH2]C#N,88.1
C-C,[CH3] + N#CCNC(=O)CN[C]=O,92.0
C-N,CC([NH])=O + [CH2]C(=O)NCC#N,95.3
C-N,C[C]=O + N#CCNC(=O)C[NH],96.9
C-H,[CH2]C(=O)NCC(=O)NCC#N + [H],98.7
C-N,CC(=O)NC[C]=O + N#CC[NH],100.8
N-H,CC(=O)[N]CC(=O)NCC#N + [H],109.9
C-C,[CH2]NC(=O)CNC(C)=O + [C]#N,110.5
N-H,CC(=O)NCC(=O)[N]CC#N + [H],112.1

**CC(=O)NCC(=O)NCC(=O)O**

bond,radicals formed,bond dissociation enthalpy (kcal/mol)
C-C,[CH2]NC(C)=O + O=[C]NCC(=O)O,84.8
C-C,[CH2]NC(=O)CNC(C)=O + O=[C]O,86.1
C-H,CC(=O)NCC(=O)N[CH]C(=O)O + [H],86.4
C-H,CC(=O)N[CH]C(=O)NCC(=O)O + [H],86.8
C-C,[CH3] + O=[C]NCC(=O)NCC(=O)O,90.6
C-N,CC(=O)NCC([NH])=O + [CH2]C(=O)O,94.6
C-N,CC([NH])=O + [CH2]C(=O)NCC(=O)O,94.6
C-N,C[C]=O + [NH]CC(=O)NCC(=O)O,97.3
C-H,[CH2]C(=O)NCC(=O)NCC(=O)O + [H],99.0
C-N,CC(=O)NC[C]=O + [NH]CC(=O)O,100.9
C-O,CC(=O)NCC(=O)NC[C]=O + [OH],109.7
N-H,CC(=O)[N]CC(=O)NCC(=O)O + [H],110.3
O-H,CC(=O)NCC(=O)NCC([O])=O + [H],110.4
N-H,CC(=O)NCC(=O)[N]CC(=O)O + [H],111.4

**CC(=O)NCC(=O)NCC(F)(F)F**

bond,radicals formed,bond dissociation enthalpy (kcal/mol)
C-C,[CH2]NC(C)=O + O=[C]NCC(F)(F)F,85.3
C-H,CC(=O)N[CH]C(=O)NCC(F)(F)F + [H],86.0
C-C,[CH3] + O=[C]NCC(=O)NCC(F)(F)F,91.6
C-C,[CH2]NC(=O)CNC(C)=O + F[C](F)F,92.8
C-H,CC(=O)NCC(=O)N[CH]C(F)(F)F + [H],94.8
C-N,CC([NH])=O + [CH2]C(=O)NCC(F)(F)F,94.9
C-N,C[C]=O + [NH]CC(=O)NCC(F)(F)F,96.6
C-H,[CH2]C(=O)NCC(=O)NCC(F)(F)F + [H],98.7
C-N,CC(=O)NCC([NH])=O + [CH2]C(F)(F)F,99.6
C-N,CC(=O)NC[C]=O + [NH]CC(F)(F)F,101.3
N-H,CC(=O)[N]CC(=O)NCC(F)(F)F + [H],109.6
N-H,CC(=O)NCC(=O)[N]CC(F)(F)F + [H],111.8
C-F,CC(=O)NCC(=O)NC[C](F)F + [F],127.9

**CC(=O)NCC(=O)NCC(N)=O**

bond,radicals formed,bond dissociation enthalpy (kcal/mol)
C-C,[CH2]NC(=O)CNC(C)=O + N[C]=O,81.7
C-C,[CH2]NC(C)=O + NC(=O)CN[C]=O,84.5
C-H,CC(=O)N[CH]C(=O)NCC(N)=O + [H],85.2
C-H,CC(=O)NCC(=O)N[CH]C(N)=O + [H],86.4
C-C,[CH3] + NC(=O)CNC(=O)CN[C]=O,91.2
C-N,CC([NH])=O + [CH2]C(=O)NCC(N)=O,93.8
C-N,C[C]=O + [NH]CC(=O)NCC(N)=O,95.8
C-N,CC(=O)NCC([NH])=O + [CH2]C(N)=O,96.1
C-H,[CH2]C(=O)NCC(=O)NCC(N)=O + [H],98.5
C-N,CC(=O)NC[C]=O + [NH]CC(N)=O,99.3
C-N,CC(=O)NCC(=O)NC[C]=O + [NH2],100.0
N-H,CC(=O)NCC(=O)[N]CC(N)=O + [H],108.1
N-H,CC(=O)[N]CC(=O)NCC(N)=O + [H],109.0
N-H,CC(=O)NCC(=O)NCC([NH])=O + [H],112.8

**CC(=O)NCC(=O)NCC1CC1**

bond,radicals formed,bond dissociation enthalpy (kcal/mol)
C-C,[CH2]NC(C)=O + O=[C]NCC1CC1,83.5
C-H,CC(=O)N[CH]C(=O)NCC1CC1 + [H],85.4
C-C,[CH3] + O=[C]NCC(=O)NCC1CC1,90.0
C-H,CC(=O)NCC(=O)N[CH]C1CC1 + [H],91.3
C-C,[CH2]NC(=O)CNC(C)=O + [CH]1CC1,92.2
C-N,CC([NH])=O + [CH2]C(=O)NCC1CC1,94.6
C-N,CC(=O)NCC([NH])=O + [CH2]C1CC1,95.8
C-N,C[C]=O + [NH]CC(=O)NCC1CC1,96.2
C-H,[CH2]C(=O)NCC(=O)NCC1CC1 + [H],98.7
C-N,CC(=O)NC[C]=O + [NH]CC1CC1,100.3
C-H,CC(=O)NCC(=O)NC[C]1CC1 + [H],107.0
C-H,CC(=O)NCC(=O)NCC1[CH]C1 + [H],108.7
N-H,CC(=O)[N]CC(=O)NCC1CC1 + [H],109.0
N-H,CC(=O)NCC(=O)[N]CC1CC1 + [H],109.3

**CC(=O)NCC(=O)NCCc1ccccc1**

bond,radicals formed,bond dissociation enthalpy (kcal/mol)
C-C,[CH2]NC(=O)CNC(C)=O + [CH2]c1ccccc1,73.1
C-C,[CH2]NC(C)=O + O=[C]NCCc1ccccc1,84.8
C-H,CC(=O)N[CH]C(=O)NCCc1ccccc1 + [H],87.0
C-H,CC(=O)NCC(=O)NC[CH]c1ccccc1 + [H],89.8
C-C,[CH3] + O=[C]NCC(=O)NCCc1ccccc1,91.5
C-H,CC(=O)NCC(=O)N[CH]Cc1ccccc1 + [H],95.2
C-N,CC([NH])=O + [CH2]C(=O)NCCc1ccccc1,95.3
C-N,C[C]=O + [NH]CC(=O)NCCc1ccccc1,97.5
C-H,[CH2]C(=O)NCC(=O)NCCc1ccccc1 + [H],98.7
C-N,CC(=O)NCC([NH])=O + [CH2]Cc1ccccc1,100.9
C-N,CC(=O)NC[C]=O + [NH]CCc1ccccc1,102.4
C-C,[CH2]CNC(=O)CNC(C)=O + [c]1ccccc1,106.0
N-H,CC(=O)[N]CC(=O)NCCc1ccccc1 + [H],108.6
N-H,CC(=O)NCC(=O)[N]CCc1ccccc1 + [H],111.1
C-H,CC(=O)NCC(=O)NCCc1c[c]ccc1 + [H],112.1
C-H,CC(=O)NCC(=O)NCCc1cc[c]cc1 + [H],112.8
C-H,CC(=O)NCC(=O)NCCc1[c]cccc1 + [H],112.9

**CC(=O)NCC(=O)NCF**

bond,radicals formed,bond dissociation enthalpy (kcal/mol)
C-C,[CH2]NC(C)=O + O=[C]NCF,84.4
C-H,CC(=O)N[CH]C(=O)NCF + [H],85.4
C-C,[CH3] + O=[C]NCC(=O)NCF,91.3
C-N,CC([NH])=O + [CH2]C(=O)NCF,94.4
C-N,C[C]=O + [NH]CC(=O)NCF,96.5
C-H,[CH2]C(=O)NCC(=O)NCF + [H],98.6
C-H,CC(=O)NCC(=O)N[CH]F + [H],99.0
C-N,CC(=O)NC[C]=O + [NH]CF,99.2
C-N,CC(=O)NCC([NH])=O + [CH2]F,103.2
C-F,[CH2]NC(=O)CNC(C)=O + [F],108.9
N-H,CC(=O)[N]CC(=O)NCF + [H],109.3
N-H,CC(=O)NCC(=O)[N]CF + [H],111.0

**CC(=O)NCC(=O)NCO**

bond,radicals formed,bond dissociation enthalpy (kcal/mol)
C-C,[CH2]NC(C)=O + O=[C]NCO,84.6
C-H,CC(=O)N[CH]C(=O)NCO + [H],84.9
C-C,[CH3] + O=[C]NCC(=O)NCO,91.0
C-H,CC(=O)NCC(=O)N[CH]O + [H],92.0
C-O,[CH2]NC(=O)CNC(C)=O + [OH],92.1
C-N,CC([NH])=O + [CH2]C(=O)NCO,93.8
C-N,C[C]=O + [NH]CC(=O)NCO,96.2
C-H,[CH2]C(=O)NCC(=O)NCO + [H],98.6
C-N,CC(=O)NCC([NH])=O + [CH2]O,99.9
C-N,CC(=O)NC[C]=O + [NH]CO,100.9
O-H,CC(=O)NCC(=O)NC[O] + [H],107.3
N-H,CC(=O)[N]CC(=O)NCO + [H],108.9
N-H,CC(=O)NCC(=O)[N]CO + [H],110.2